# Isomers (calculated, isolated molecules, 298.15 K)

## C5H9NOS (±1.5 kJ/mol)

{"isomer": "NC(=O)[C@@H]1CCCS1", "relative_enthalpy_kj_per_mol": 0.0}
{"isomer": "CS/C=C(\\C)C(N)=O", "relative_enthalpy_kj_per_mol": 58.1}
{"isomer": "C1N[C@@H]2CCS[C@@H]2O1", "relative_enthalpy_kj_per_mol": 126.4}
{"isomer": "CC(=O)C/N=C/CS", "relative_enthalpy_kj_per_mol": 138.3}
{"isomer": "O=N[C@@H](CS)C1CC1", "relative_enthalpy_kj_per_mol": 376.5}

## C6H12BNO2 (±1.9 kJ/mol)

{"isomer": "C/N=C(/CB(O)O)C1CC1", "relative_enthalpy_kj_per_mol": 0.0}
{"isomer": "C=C(CB(O)O)[C@@H]1C[C@@H]1N", "relative_enthalpy_kj_per_mol": 12.4}
{"isomer": "CC#CC[C@@H](CN)B(O)O", "relative_enthalpy_kj_per_mol": 35.5}

## C3H5F2NO2 (±1.5 kJ/mol)

{"isomer": "O=N[C@@H](O)CC(F)F", "relative_enthalpy_kj_per_mol": 0.0}
{"isomer": "O=N[C@@H](CO)C(F)F", "relative_enthalpy_kj_per_mol": 39.4}

## C10H13N (±0.9 kJ/mol)

{"isomer": "c1[nH]cc2c1C[C@@H]1CCC[C@H]21", "relative_enthalpy_kj_per_mol": 0.0}
{"isomer": "c1[nH]cc2c1C[C@@H]1CCC[C@@H]21", "relative_enthalpy_kj_per_mol": 40.2}

## C13H19NO7 (±1.3 kJ/mol)

{"isomer": "COC(=O)[C@@H](O)[C@@]1(O)C[C@H](C=O)C[C@@H](C(N)=O)[C@H]1C(C)=O", "relative_enthalpy_kj_per_mol": 0.0}
{"isomer": "COC(=O)[C@@H](O)[C@@]1(O)C[C@H](C=O)C[C@@H](C(N)=O)[C@@H]1C(C)=O", "relative_enthalpy_kj_per_mol": 5.9}
{"isomer": "COC(=O)[C@@H](O)[C@@]1(O)C[C@@H](C=O)C[C@@H](C(N)=O)[C@H]1C(C)=O", "relative_enthalpy_kj_per_mol": 7.2}
{"isomer": "COC(=O)[C@@H](O)[C@@]1(O)C[C@@H](C=O)C[C@H](C(N)=O)[C@H]1C(C)=O", "relative_enthalpy_kj_per_mol": 16.6}

## C15H26BrN3O3 (±1.3 kJ/mol)

{"isomer": "O=C(N[C@@]1(O)CCO[C@@H](Br)C1)N[C@@]12CCCC[C@@H]1NCCC2", "relative_enthalpy_kj_per_mol": 0.0}
{"isomer": "O=C(N[C@@]1(O)CCO[C@@H](Br)C1)N[C@]12CCCC[C@@H]1NCCC2", "relative_enthalpy_kj_per_mol": 1.5}
{"isomer": "O=C(N[C@@]1(O)CCO[C@@H](Br)C1)N[C@]12CCCC[C@H]1NCCC2", "relative_enthalpy_kj_per_mol": 18.1}

## C12H10ClFN2O (±1.1 kJ/mol)

{"isomer": "C#C[C@@H]1CC[C@](F)(C(=O)c2cnc(Cl)cn2)C1", "relative_enthalpy_kj_per_mol": 0.0}
{"isomer": "C#C[C@@H]1CC[C@@](F)(C(=O)c2cnc(Cl)cn2)C1", "relative_enthalpy_kj_per_mol": 0.7}

## C15H25NO4 (±1.3 kJ/mol)

{"isomer": "C1COC[C@@H](O[C@@]23C[C@@H]4NCOC[C@@H]4[C@@H]2CCCO3)C1", "relative_enthalpy_kj_per_mol": 0.0}
{"isomer": "C1COC[C@@H](O[C@@]23C[C@@H]4NCOC[C@@H]4[C@H]2CCCO3)C1", "relative_enthalpy_kj_per_mol": 11.1}
{"isomer": "C1COC[C@@H](O[C@]23C[C@@H]4NCOC[C@@H]4[C@@H]2CCCO3)C1", "relative_enthalpy_kj_per_mol": 19.5}
{"isomer": "C1COC[C@@H](O[C@]23C[C@H]4NCOC[C@@H]4[C@@H]2CCCO3)C1", "relative_enthalpy_kj_per_mol": 68.3}